Relaxed molecules: calculated positions (Å); atoms in the order of the SMILES, hydrogens last

# NC(=O)C=C=CCc1ccncc1

atom	x (Å)	y (Å)	z (Å)
N1	1.766	1.480	1.731
C2	2.543	0.541	2.338
O3	3.580	0.810	2.913
C4	2.072	-0.872	2.231
C5	0.952	-1.212	1.643
C6	-0.164	-1.475	1.016
C7	-0.245	-1.706	-0.475
C8	-0.885	-0.520	-1.149
C9	-0.151	0.638	-1.397
C10	-0.783	1.727	-1.981
N11	-2.075	1.743	-2.322
C12	-2.772	0.631	-2.082
C13	-2.228	-0.513	-1.505
H14	0.834	1.249	1.438
H15	1.985	2.440	1.924
H16	2.727	-1.603	2.685
H17	-1.093	-1.489	1.576
H18	0.759	-1.858	-0.868
H19	-0.828	-2.604	-0.676
H20	0.900	0.692	-1.143
H21	-0.228	2.633	-2.188
H22	-3.815	0.653	-2.365
H23	-2.849	-1.384	-1.343

# C/[N+]([O-])=C\Cl

atom	x (Å)	y (Å)	z (Å)
C1	-0.936	-0.564	0.165
N2	0.500	-0.242	0.236
O3	1.243	-1.063	0.862
C4	0.978	0.837	-0.321
Cl5	-0.027	1.932	-1.156
H6	-1.512	0.233	0.626
H7	-1.233	-0.676	-0.873
H8	-1.046	-1.494	0.708
H9	2.032	1.035	-0.247

# S[C@@H](Cl)Cc1ccncc1

atom	x (Å)	y (Å)	z (Å)
S1	-1.784	2.137	-0.847
C2	-2.184	0.395	-0.661
Cl3	-1.973	-0.512	-2.197
C4	-1.456	-0.320	0.480
C5	0.042	-0.309	0.379
C6	0.733	-1.276	-0.345
C7	2.119	-1.208	-0.416
N8	2.850	-0.260	0.176
C9	2.182	0.662	0.873
C10	0.798	0.679	1.004
H11	-0.467	1.961	-1.014
H12	-3.253	0.378	-0.465
H13	-1.820	-1.348	0.506
H14	-1.763	0.172	1.404
H15	0.203	-2.073	-0.848
H16	2.672	-1.955	-0.972
H17	2.783	1.423	1.353
H18	0.318	1.451	1.591

# COC(CS(C)(=O)=O)(OC)C(C)(C)C

atom	x (Å)	y (Å)	z (Å)
C1	1.309	0.828	-2.237
O2	0.175	0.107	-1.768
C3	-0.005	0.038	-0.386
C4	-0.086	1.441	0.257
S5	1.342	2.199	1.030
C6	1.604	1.291	2.521
O7	2.513	2.084	0.214
O8	0.877	3.506	1.406
O9	1.086	-0.589	0.262
C10	1.639	-1.765	-0.309
C11	-1.357	-0.716	-0.184
C12	-1.544	-1.076	1.289
C13	-1.406	-2.009	-1.006
C14	-2.518	0.165	-0.656
H15	2.225	0.495	-1.753
H16	1.355	0.638	-3.305
H17	1.204	1.898	-2.063
H18	-0.831	1.470	1.046
H19	-0.385	2.179	-0.486
H20	1.904	0.280	2.274
H21	0.692	1.308	3.110
H22	2.394	1.829	3.039
H23	2.717	-1.699	-0.172
H24	1.269	-2.653	0.203
H25	1.414	-1.837	-1.370
H26	-0.737	-1.717	1.644
H27	-2.485	-1.613	1.409
H28	-1.588	-0.199	1.936
H29	-0.690	-2.749	-0.658
H30	-2.400	-2.447	-0.903
H31	-1.225	-1.814	-2.060
H32	-2.633	1.067	-0.057
H33	-3.448	-0.398	-0.578
H34	-2.381	0.456	-1.696

# C=C[C@@H](N/C=C/F)C(=O)OC

atom	x (Å)	y (Å)	z (Å)
C1	-0.700	-0.825	2.149
C2	-0.871	-0.760	0.833
C3	-0.102	0.186	-0.063
N4	0.749	1.099	0.649
C5	0.217	2.303	1.095
C6	-1.078	2.561	1.268
F7	-1.455	3.770	1.743
C8	0.753	-0.598	-1.044
O9	1.937	-0.439	-1.196
O10	0.018	-1.473	-1.731
C11	0.754	-2.251	-2.686
H12	0.018	-0.188	2.646
H13	-1.274	-1.516	2.748
H14	-1.591	-1.393	0.330
H15	-0.834	0.736	-0.675
H16	1.663	1.169	0.230
H17	0.939	3.063	1.353
H18	-1.906	1.890	1.106
H19	1.234	-1.600	-3.410
H20	1.510	-2.846	-2.179
H21	0.021	-2.888	-3.165

# C=C(C)[C@@H](CF)c1ccccc1

atom	x (Å)	y (Å)	z (Å)
C1	-1.397	-1.674	1.841
C2	-0.439	-0.769	1.626
C3	-0.294	0.447	2.490
C4	0.566	-0.872	0.503
C5	0.564	-2.230	-0.176
F6	1.622	-2.290	-1.072
C7	0.372	0.233	-0.516
C8	-0.886	0.468	-1.073
C9	-1.062	1.461	-2.028
C10	0.019	2.236	-2.438
C11	1.275	2.010	-1.888
C12	1.448	1.012	-0.933
H13	-2.097	-1.551	2.657
H14	-1.518	-2.555	1.227
H15	-0.378	1.356	1.892
H16	-1.052	0.471	3.271
H17	0.690	0.465	2.962
H18	1.562	-0.744	0.940
H19	0.701	-3.031	0.550
H20	-0.353	-2.395	-0.740
H21	-1.731	-0.124	-0.747
H22	-2.042	1.632	-2.451
H23	-0.118	3.010	-3.180
H24	2.120	2.606	-2.202
H25	2.428	0.831	-0.512